## Deprotonation enthalpies (computed, isolated molecules, 298.15 K, ±0.02 eV)

### C#CCC=CCO

ion formed: atom | deprotonation enthalpy (eV)
- C#CCC=CC[O-]: O | 16.137
- [C-]#CCC=CCO: C | 16.301

### NC=CS

- NC=C[S-]: S | 15.002
- [NH-]C=CS: N | 15.784

### CC(N)CS(C)(=O)=O

- [CH2-]S(=O)(=O)CC(C)N: C | 15.786
- CC(N)[CH-]S(C)(=O)=O: C | 15.873
- CC([NH-])CS(C)(=O)=O: N | 16.301

### NCCCCC(F)(F)F

- [NH-]CCCCC(F)(F)F: N | 16.851